Reaction enthalpies from bond strengths (calculated, isolated molecules, 298.15 K, bond dissociation enthalpies in kcal/mol, ±0.5 kcal/mol)

N#CC(N)CF + hydrogen peroxide (OO) -> N#CC(N)O + OCF: ΔH -58.7 kcal/mol
  broken: C-C in N#CC(N)CF 74.8, O-O in hydrogen peroxide (OO) 50.1
  formed: C-O in N#CC(N)O 80.5, C-O in OCF 103.1

O=CC=CCC=O + hydrogen chloride (Cl) -> O=CCl + C=CCC=O: ΔH 6.6 kcal/mol
  broken: C-C in O=CC=CCC=O 97.5, Cl-H in hydrogen chloride (Cl) 103.0
  formed: C-Cl in O=CCl 82.9, C-H in C=CCC=O 111.0